Bonds broken and formed (computed, gas phase, 298.15 K, bond dissociation enthalpies in kJ/mol, ±2 kJ/mol):

CC(C)(C)CC(=N)O + CCl (chloromethane) -> CN=C(O)CC(C)(C)C + Cl (hydrogen chloride): ΔH -1 kJ/mol
  broken: N-H in CC(C)(C)CC(=N)O 413, C-Cl in CCl (chloromethane) 350
  formed: N-C in CN=C(O)CC(C)(C)C 333, H-Cl in Cl (hydrogen chloride) 431

NCC(CS)c1ccc(Cl)cc1 + CCl (chloromethane) -> C (methane) + NCC(CS)c1ccc(Cl)cc1Cl: ΔH -21 kJ/mol
  broken: H-C in NCC(CS)c1ccc(Cl)cc1 470, C-Cl in CCl (chloromethane) 350
  formed: H-C in C (methane) 438, C-Cl in NCC(CS)c1ccc(Cl)cc1Cl 403

NC(=O)CNS(=O)(=O)c1cccc(C(F)(F)F)c1 + F (hydrogen fluoride) -> NF + O=CCNS(=O)(=O)c1cccc(C(F)(F)F)c1: ΔH 324 kJ/mol
  broken: N-C in NC(=O)CNS(=O)(=O)c1cccc(C(F)(F)F)c1 425, F-H in F (hydrogen fluoride) 570
  formed: N-F in NF 292, C-H in O=CCNS(=O)(=O)c1cccc(C(F)(F)F)c1 379